Acidities, computed (isolated molecules, 298.15 K, ±2 kJ/mol)

**COC(=O)c1ccncc1CN**

ion formed,atom,deprotonation enthalpy (kJ/mol)
COC(=O)c1ccncc1C[NH-],N,1606

**CC(=CB(O)O)[N+](=O)[O-]**

ion formed,atom,deprotonation enthalpy (kJ/mol)
CC(=CB([O-])O)[N+](=O)[O-],O,1437

**OCCc1nnc(Cl)[nH]1**

ion formed,atom,deprotonation enthalpy (kJ/mol)
OCCc1nnc(Cl)[n-]1,N,1352

**CC(=O)NCC(C)C1(C)CC(Br)Cc2ncnnc21**

ion formed,atom,deprotonation enthalpy (kJ/mol)
CC(=O)[N-]CC(C)C1(C)CC(Br)Cc2ncnnc21,N,1459
[CH2-]C(=O)NCC(C)C1(C)CC(Br)Cc2ncnnc21,C,1530

**Nc1ccc(C2C=C2)cc1**

ion formed,atom,deprotonation enthalpy (kJ/mol)
[NH-]c1ccc(C2C=C2)cc1,N,1540